Effects of one substituent (computed, gas phase, 298.15 K, ±0.6 kcal/mol):

**Bond dissociation enthalpy**

substituent: molecule | product | bond dissociation enthalpy (kcal/mol)
dimethylamino: CN(C)c1cccc(NC(=O)CS)c1 | CN(C)c1[c]c(NC(=O)CS)ccc1 + [H] | 111.4
tert-butyl: CC(C)(C)c1cccc(NC(=O)CS)c1 | CC(C)(C)c1[c]c(NC(=O)CS)ccc1 + [H] | 111.8
methylthio: CSc1cccc(NC(=O)CS)c1 | CSc1[c]c(NC(=O)CS)ccc1 + [H] | 112.2
acetyl: CC(=O)c1cccc(NC(=O)CS)c1 | CC(=O)c1[c]c(NC(=O)CS)ccc1 + [H] | 112.3
phenyl: O=C(CS)Nc1cccc(-c2ccccc2)c1 | O=C(CS)Nc1[c]c(-c2ccccc2)ccc1 + [H] | 112.8
methoxy: COc1cccc(NC(=O)CS)c1 | COc1[c]c(NC(=O)CS)ccc1 + [H] | 112.8
H: O=C(CS)Nc1ccccc1 | O=C(CS)Nc1[c]cccc1 + [H] | 113.2
methyl: Cc1cccc(NC(=O)CS)c1 | Cc1[c]c(NC(=O)CS)ccc1 + [H] | 113.3
ethyl: CCc1cccc(NC(=O)CS)c1 | CCc1[c]c(NC(=O)CS)ccc1 + [H] | 113.3
hydroxymethyl: O=C(CS)Nc1cccc(CO)c1 | O=C(CS)Nc1[c]c(CO)ccc1 + [H] | 113.3
acetamido: CC(=O)Nc1cccc(NC(=O)CS)c1 | CC(=O)Nc1[c]c(NC(=O)CS)ccc1 + [H] | 113.4
cyclopropyl: O=C(CS)Nc1cccc(C2CC2)c1 | O=C(CS)Nc1[c]c(C2CC2)ccc1 + [H] | 113.5
acetoxy: CC(=O)Oc1cccc(NC(=O)CS)c1 | CC(=O)Oc1[c]c(NC(=O)CS)ccc1 + [H] | 113.7
formyl: O=Cc1cccc(NC(=O)CS)c1 | O=Cc1[c]c(NC(=O)CS)ccc1 + [H] | 114.2
ethynyl: C#Cc1cccc(NC(=O)CS)c1 | C#Cc1[c]c(NC(=O)CS)ccc1 + [H] | 114.6
carboxy: O=C(CS)Nc1cccc(C(=O)O)c1 | O=C(CS)Nc1[c]c(C(=O)O)ccc1 + [H] | 114.6
trifluoromethyl: O=C(CS)Nc1cccc(C(F)(F)F)c1 | O=C(CS)Nc1[c]c(C(F)(F)F)ccc1 + [H] | 114.7
cyano: N#Cc1cccc(NC(=O)CS)c1 | N#Cc1[c]c(NC(=O)CS)ccc1 + [H] | 115.1
nitro: O=C(CS)Nc1cccc([N+](=O)[O-])c1 | O=C(CS)Nc1[c]c([N+](=O)[O-])ccc1 + [H] | 116.2
fluoro: O=C(CS)Nc1cccc(F)c1 | O=C(CS)Nc1[c]c(F)ccc1 + [H] | 116.4

**Deprotonation enthalpy**

substituent: molecule | product | deprotonation enthalpy (kcal/mol)
carbamoyl: NC(=O)C1CN(C(N)=O)CCO1 | NC(=O)[C-]1CN(C(N)=O)CCO1 | 360.6
nitro: NC(=O)C1CN([N+](=O)[O-])CCO1 | NC(=O)[C-]1CN([N+](=O)[O-])CCO1 | 361.4
cyano: N#CN1CCOC(C(N)=O)C1 | N#CN1CCO[C-](C(N)=O)C1 | 363.2
acetyl: CC(=O)N1CCOC(C(N)=O)C1 | CC(=O)N1CCO[C-](C(N)=O)C1 | 365.3
acetamido: CC(=O)NN1CCOC(C(N)=O)C1 | CC(=O)NN1CCO[C-](C(N)=O)C1 | 365.7
chloro: NC(=O)C1CN(Cl)CCO1 | NC(=O)[C-]1CN(Cl)CCO1 | 365.8
fluoro: NC(=O)C1CN(F)CCO1 | NC(=O)[C-]1CN(F)CCO1 | 366.8
trifluoromethyl: NC(=O)C1CN(C(F)(F)F)CCO1 | NC(=O)[C-]1CN(C(F)(F)F)CCO1 | 367.6
carboxy: NC(=O)C1CN(C(=O)O)CCO1 | NC(=O)[C-]1CN(C(=O)O)CCO1 | 368.4
mercapto: NC(=O)C1CN(S)CCO1 | NC(=O)[C-]1CN(S)CCO1 | 369.7
vinyl: C=CN1CCOC(C(N)=O)C1 | C=CN1CCO[C-](C(N)=O)C1 | 371.1
methoxy: CON1CCOC(C(N)=O)C1 | CON1CCO[C-](C(N)=O)C1 | 371.9
methylthio: CSN1CCOC(C(N)=O)C1 | CSN1CCO[C-](C(N)=O)C1 | 372.1
hydroxymethyl: NC(=O)C1CN(CO)CCO1 | NC(=O)[C-]1CN(CO)CCO1 | 372.7
aminomethyl: NCN1CCOC(C(N)=O)C1 | NCN1CCO[C-](C(N)=O)C1 | 373.2
benzyl: NC(=O)C1CN(Cc2ccccc2)CCO1 | NC(=O)[C-]1CN(Cc2ccccc2)CCO1 | 374.1
dimethylamino: CN(C)N1CCOC(C(N)=O)C1 | CN(C)N1CCO[C-](C(N)=O)C1 | 375.0
cyclopropyl: NC(=O)C1CN(C2CC2)CCO1 | NC(=O)[C-]1CN(C2CC2)CCO1 | 375.3
methyl: CN1CCOC(C(N)=O)C1 | CN1CCO[C-](C(N)=O)C1 | 375.7
tert-butyl: CC(C)(C)N1CCOC(C(N)=O)C1 | CC(C)(C)N1CCO[C-](C(N)=O)C1 | 376.3